## Enthalpies of isomers (calculated, isolated molecules, 298.15 K)

### C5H9F3OS (±1.9 kJ/mol)

isomer: relative enthalpy (kJ/mol)
COCCSCC(F)(F)F: 62.2
CCCSCOC(F)(F)F: 23.0
OCCCSCC(F)(F)F: 22.8
CS[C@@H](CO)CC(F)(F)F: 15.2
CSCCCOC(F)(F)F: 14.3
CSC[C@@H](O)CC(F)(F)F: 0.0

### C12H11NO3 (±1.1 kJ/mol)

C=CCC(=O)/C=C\c1ccc([N+](=O)[O-])cc1: 15.5
C=CCC(=O)/C=C/c1ccc([N+](=O)[O-])cc1: 0.0

### C11H15N3O2 (±1.1 kJ/mol)

CC(=O)N[C@@H](O)C[C@@H]1CNc2ncccc21: 0.4
CC(=O)N[C@@H](O)C[C@H]1CNc2ncccc21: 0.0

### C7H9N3O2 (±2 kJ/mol)

O=[N+]([O-])c1cc(C2CCC2)n[nH]1: 478.0
CN(C)c1ccnc([N+](=O)[O-])c1: 390.6
CCc1ccc(N)nc1[N+](=O)[O-]: 319.1
COC(=O)c1cnc(CN)nc1: 91.9
CC(=O)Nc1nc(C(C)=O)c[nH]1: 0.0